Reaction enthalpies from bond strengths (calculated, isolated molecules, 298.15 K, bond dissociation enthalpies in kcal/mol, ±0.5 kcal/mol):

FC(F)(F)OCCC(Br)C(F)(F)F + C -> CCCOC(F)(F)F + FC(F)(F)CBr; broken C-C in FC(F)(F)OCCC(Br)C(F)(F)F 91.8, C-H in C 104.7; formed C-C in CCCOC(F)(F)F 91.2, C-H in FC(F)(F)CBr 100.7; ΔH 196.5 - 191.9 = 4.6 kcal/mol

FC(F)C(Br)CCBr + F -> FC(F)F + BrCCCBr; broken C-C in FC(F)C(Br)CCBr 92.6, F-H in F 136.3; formed C-F in FC(F)F 127.5, C-H in BrCCCBr 99.5; ΔH 228.9 - 227.0 = 1.9 kcal/mol

FC(F)CCC(Br)C1CO1 + Cl -> ClCCC(Br)C1CO1 + FCF; broken C-C in FC(F)CCC(Br)C1CO1 96.0, Cl-H in Cl 103.0; formed C-Cl in ClCCC(Br)C1CO1 85.6, C-H in FCF 101.6; ΔH 199.0 - 187.2 = 11.8 kcal/mol